**Tautomers (calculated, isolated molecules, 298.15 K, ±0.5 kcal/mol)**

tautomer A: tautomer B, ΔH (A to B) (kcal/mol), ΔG (A to B) (kcal/mol)
COC(=O)C(=N)C(O)NCC=O: COC(=O)C(N)C(=O)NCC=O, -24.6, -25.6
COC(O)=C(N)C(=O)NCC=O: COC(=O)C(N)C(=O)NCC=O, -8.6, -9.3
COC(=O)C(N)C(O)=NCC=O: COC(=O)C(N)C(=O)NCC=O, -13.5, -13.1
COC(O)C(=N)C(O)=NC=CO: COC(=O)C(N)C(=O)NCC=O, -33.0, -34.0
COC(O)=C(N)C(O)=NCCl: COC(=O)C(N)C(=O)NCCl, -21.7, -22.4
COC(=O)C(=N)C(O)NCCl: COC(=O)C(N)C(=O)NCCl, -23.0, -23.2
COC(=O)C(N)=C(O)NCCl: COC(=O)C(N)C(=O)NCCl, -5.4, -6.3
COC(O)C(=N)C(O)=NCCl: COC(=O)C(N)C(=O)NCCl, -32.6, -33.4
COC(O)=C(N)C(O)=NCF: COC(=O)C(N)C(=O)NCF, -27.6, -28.3
COC(=O)C(N)=C(O)NCF: COC(=O)C(N)C(=O)NCF, -7.1, -8.0
COC(O)C(=N)C(=O)NCF: COC(=O)C(N)C(=O)NCF, -19.3, -19.7
COC(O)C(=N)C(O)=NCF: COC(=O)C(N)C(=O)NCF, -32.0, -33.0